Calculated electron affinities of radicals (gas phase, 298.15 K, from a machine-learned potential, ±2 kJ/mol):

radical: anion, electron affinity (kJ/mol)
[CH2]S(=O)CC(N=O)N(C)C: [CH2-]S(=O)CC(N=O)N(C)C, 196
[CH2]C(=O)OCC(CC)N=O: [CH2-]C(=O)OCC(CC)N=O, 199